Relaxed molecules, computed positions (Å). Atoms in the order of the SMILES, hydrogens last

# NC(=O)C=C=CCC(=O)O

atom x y z
N1 0.454 -0.626 -2.214
C2 -0.717 -1.304 -2.216
O3 -1.054 -2.069 -3.102
C4 -1.623 -1.056 -1.050
C5 -1.399 -0.115 -0.169
C6 -1.069 0.834 0.666
C7 -0.131 0.605 1.817
C8 1.310 0.802 1.409
O9 1.742 0.714 0.288
O10 2.092 1.055 2.470
H11 1.095 -0.825 -2.959
H12 0.775 -0.108 -1.411
H13 -2.489 -1.701 -0.998
H14 -1.426 1.842 0.491
H15 -0.207 -0.422 2.177
H16 -0.350 1.257 2.659
H17 2.997 1.120 2.141

Double bonds: C2=O3, C4=C5, C5=C6, C8=O9

Angles: N1–C2–O3 124°, N1–C2–C4 116°, O3–C2–C4 120°, C2–C4–C5 123°, C4–C5–C6 175°, C5–C6–C7 122°, C6–C7–C8 112°, C7–C8–O9 126°, C7–C8–O10 112°, O9–C8–O10 123°

# C=CC(C=C)OC(=O)CCO

atom x y z
C1 0.234 1.387 -2.768
C2 0.845 1.399 -1.587
C3 1.208 0.149 -0.842
C4 2.674 0.089 -0.546
C5 3.220 0.024 0.665
O6 0.492 0.120 0.411
C7 -0.744 -0.396 0.373
O8 -1.252 -0.859 -0.622
C9 -1.405 -0.338 1.723
C10 -2.866 -0.748 1.648
O11 -3.021 -2.091 1.243
H12 -0.054 0.455 -3.235
H13 -0.002 2.303 -3.290
H14 1.123 2.331 -1.107
H15 0.905 -0.719 -1.430
H16 3.301 0.115 -1.430
H17 2.611 0.002 1.556
H18 4.293 -0.011 0.781
H19 -0.860 -1.007 2.392
H20 -1.296 0.673 2.117
H21 -3.317 -0.667 2.635
H22 -3.402 -0.073 0.975
H23 -2.688 -2.134 0.340

Double bonds: C1=C2, C4=C5, C7=O8

Angles: C1–C2–C3 123°, C2–C3–C4 112°, C2–C3–O6 109°, C4–C3–O6 108°, C3–C4–C5 126°, C3–O6–C7 116°, O6–C7–O8 124°, O6–C7–C9 111°, O8–C7–C9 125°, C7–C9–C10 112°, C9–C10–O11 112°

# NC(=O)CCOC(F)(F)F

atom x y z
N1 2.096 -1.598 0.558
C2 1.632 -0.323 0.494
O3 2.227 0.567 -0.077
C4 0.336 -0.057 1.240
C5 -0.600 0.770 0.397
O6 -1.035 -0.089 -0.675
C7 -1.784 0.507 -1.609
F8 -1.138 1.488 -2.241
F9 -2.138 -0.402 -2.499
F10 -2.899 1.049 -1.098
H11 2.907 -1.821 0.010
H12 1.501 -2.345 0.859
H13 0.592 0.509 2.136
H14 -0.156 -0.978 1.553
H15 -1.468 1.093 0.968
H16 -0.073 1.628 -0.015

Double bond: C2=O3

Angles: N1–C2–O3 123°, N1–C2–C4 116°, O3–C2–C4 121°, C2–C4–C5 111°, C4–C5–O6 106°, C5–O6–C7 115°, O6–C7–F8 113°, O6–C7–F9 108°, O6–C7–F10 112°, F8–C7–F9 108°, F8–C7–F10 107°, F9–C7–F10 108°

# O=C(O)c1ccc(N[N+](=O)[O-])o1

atom x y z
O1 2.831 0.668 1.690
C2 2.055 -0.250 1.717
O3 2.156 -1.295 2.565
C4 0.889 -0.397 0.854
C5 -0.074 -1.347 0.735
C6 -0.946 -0.930 -0.315
C7 -0.431 0.257 -0.735
N8 -0.740 1.176 -1.731
N9 -2.053 1.369 -2.125
O10 -2.829 0.456 -1.934
O11 -2.274 2.432 -2.673
O12 0.672 0.608 -0.051
H13 2.943 -1.129 3.098
H14 -0.144 -2.243 1.327
H15 -1.814 -1.425 -0.699
H16 -0.240 2.053 -1.724

Double bonds: O1=C2, N9=O10
Aromatic bonds: C4:C5, C4:O12, C5:C6, C6:C7, C7:O12

Angles: O1–C2–O3 124°, O1–C2–C4 125°, O3–C2–C4 111°, C2–C4–C5 134°, C2–C4–O12 116°, C5–C4–O12 110°, C4–C5–C6 107°, C5–C6–C7 105°, C6–C7–N8 136°, C6–C7–O12 112°, N8–C7–O12 112°, C7–N8–N9 120°, N8–N9–O10 117°, N8–N9–O11 115°, O10–N9–O11 128°, C4–O12–C7 106°

# CCC(=C=O)S(C)(=O)=O

atom x y z
C1 -1.876 -0.707 -1.240
C2 -0.993 -0.953 -0.023
C3 0.440 -0.517 -0.235
C4 1.394 -1.312 -0.690
O5 2.214 -2.024 -1.080
S6 0.934 1.138 -0.028
C7 1.096 1.328 1.721
O8 2.237 1.278 -0.606
O9 -0.152 1.974 -0.441
H10 -2.907 -0.985 -1.023
H11 -1.533 -1.298 -2.088
H12 -1.849 0.343 -1.519
H13 -1.382 -0.401 0.836
H14 -1.006 -2.006 0.257
H15 0.148 1.086 2.195
H16 1.893 0.681 2.074
H17 1.343 2.374 1.888

Double bonds: C3=C4, C4=O5, S6=O8, S6=O9

Angles: C1–C2–C3 113°, C2–C3–C4 124°, C2–C3–S6 122°, C4–C3–S6 114°, C3–C4–O5 179°, C3–S6–C7 104°, C3–S6–O8 108°, C3–S6–O9 108°, C7–S6–O8 108°, C7–S6–O9 107°, O8–S6–O9 121°

# FC/C=C/C=N/CF

atom x y z
F1 0.218 1.233 3.159
C2 -1.035 1.063 2.606
C3 -0.948 0.516 1.225
C4 0.194 0.221 0.596
C5 0.193 -0.308 -0.760
N6 1.287 -0.584 -1.349
C7 1.253 -1.097 -2.675
F8 -0.023 -1.255 -3.203
H9 -1.535 2.034 2.605
H10 -1.599 0.389 3.254
H11 -1.898 0.361 0.725
H12 1.151 0.366 1.076
H13 -0.775 -0.451 -1.241
H14 1.729 -2.076 -2.686
H15 1.790 -0.412 -3.330

Double bonds: C3=C4, C5=N6

Angles: F1–C2–C3 111°, C2–C3–C4 125°, C3–C4–C5 121°, C4–C5–N6 121°, C5–N6–C7 119°, N6–C7–F8 115°

# C=Cc1cccc(-c2ccc(C#N)cc2)c1

atom x y z
C1 3.163 -3.490 -1.498
C2 2.099 -2.917 -0.928
C3 1.646 -1.535 -1.129
C4 2.146 -0.715 -2.147
C5 1.681 0.583 -2.293
C6 0.711 1.088 -1.434
C7 0.193 0.288 -0.415
C8 -0.841 0.810 0.505
C9 -1.858 1.646 0.033
C10 -2.828 2.141 0.890
C11 -2.794 1.803 2.244
C12 -3.794 2.312 3.136
N13 -4.603 2.724 3.856
C14 -1.786 0.968 2.730
C15 -0.821 0.480 1.864
C16 0.668 -1.018 -0.278
H17 3.811 -2.955 -2.178
H18 3.416 -4.517 -1.283
H19 1.503 -3.503 -0.237
H20 2.887 -1.097 -2.834
H21 2.076 1.209 -3.080
H22 0.370 2.108 -1.543
H23 -1.900 1.892 -1.018
H24 -3.615 2.779 0.518
H25 -1.760 0.717 3.780
H26 -0.028 -0.146 2.249
H27 0.257 -1.656 0.493

Double bond: C1=C2
Triple bond: C12#N13
Aromatic bonds: C3:C4, C3:C16, C4:C5, C5:C6, C6:C7, C7:C16, C8:C9, C8:C15, C9:C10, C10:C11, C11:C14, C14:C15

Angles: C1–C2–C3 126°, C2–C3–C4 123°, C2–C3–C16 119°, C4–C3–C16 118°, C3–C4–C5 120°, C4–C5–C6 121°, C5–C6–C7 120°, C6–C7–C8 121°, C6–C7–C16 119°, C8–C7–C16 120°, C7–C8–C9 121°, C7–C8–C15 121°, C9–C8–C15 119°, C8–C9–C10 121°, C9–C10–C11 120°, C10–C11–C12 120°, C10–C11–C14 120°, C12–C11–C14 120°, C11–C12–N13 180°, C11–C14–C15 120°, C8–C15–C14 121°, C3–C16–C7 122°

# O=C1OC[C@@H](c2ccccc2)[C@@H]1F

atom x y z
O1 1.320 -1.183 -4.026
C2 0.698 -0.771 -3.099
O3 -0.543 -0.237 -3.203
C4 -1.007 0.196 -1.912
C5 0.246 0.357 -1.048
C6 0.005 0.301 0.433
C7 -0.607 -0.807 1.023
C8 -0.819 -0.853 2.395
C9 -0.422 0.212 3.197
C10 0.186 1.320 2.621
C11 0.397 1.362 1.246
C12 1.116 -0.740 -1.631
F13 2.455 -0.496 -1.506
H14 -1.679 -0.561 -1.508
H15 -1.554 1.124 -2.048
H16 0.726 1.303 -1.306
H17 -0.919 -1.646 0.413
H18 -1.291 -1.718 2.836
H19 -0.584 0.176 4.265
H20 0.500 2.149 3.238
H21 0.876 2.224 0.801
H22 0.901 -1.712 -1.180

Double bond: O1=C2
Aromatic bonds: C6:C7, C6:C11, C7:C8, C8:C9, C9:C10, C10:C11

Angles: O1–C2–O3 124°, O1–C2–C12 128°, O3–C2–C12 108°, C2–O3–C4 110°, O3–C4–C5 106°, C4–C5–C6 115°, C4–C5–C12 100°, C6–C5–C12 116°, C5–C6–C7 121°, C5–C6–C11 120°, C7–C6–C11 119°, C6–C7–C8 121°, C7–C8–C9 120°, C8–C9–C10 120°, C9–C10–C11 120°, C6–C11–C10 121°, C2–C12–C5 103°, C2–C12–F13 111°, C5–C12–F13 113°